## Computed bond lengths and angles (gas phase, atoms numbered as in the SMILES, hydrogens last)

### COCC#CCC(C)C

bond: length (Å)
C1-O2: 1.411
O2-C3: 1.411
C3-C4: 1.468
C4#C5: 1.208
C5-C6: 1.463
C6-C7: 1.536
C7-C8: 1.522
C7-C9: 1.522

angle: value (degrees)
C1-O2-C3: 112.2
O2-C3-C4: 113.4
C3-C4-C5: 179.1
C4-C5-C6: 179.3
C5-C6-C7: 113.4
C6-C7-C8: 111.2
C6-C7-C9: 111.2
C8-C7-C9: 111.1

### CSCC#CCC#N

bond: length (Å)
C1-S2: 1.799
S2-C3: 1.813
C3-C4: 1.457
C4#C5: 1.205
C5-C6: 1.462
C6-C7: 1.468
C7#N8: 1.155

angle: value (degrees)
C1-S2-C3: 99.0
S2-C3-C4: 113.0
C3-C4-C5: 177.6
C4-C5-C6: 179.7
C5-C6-C7: 112.1
C6-C7-N8: 179.4